Isomers of C6H11F2P, calculated (gas phase, 298.15 K, machine-learned potential, ±0.8 kJ/mol)

isomer: relative enthalpy (kJ/mol)
- C/C(=C/C(F)F)P(C)C: 0.0
- C/C(=C\C(F)F)P(C)C: 7.0